One bond to hydrogen stretched or pressed: calculated positions (Å) and forces (eV/Å, ±0.009); atoms in the order of the SMILES, hydrogens last

molecule,bond,relaxed length (Å),length (Å),"force on H, away from its neighbour (eV/Å)",energy above the relaxed shape (eV)
C=C(C)[SiH2]OCc1ccc(C#N)cc1,C13–H26,1.08,1.29,-4.22,0.56

**C=C(C)[SiH2]OCc1ccc(C#N)cc1**

C1: at (0.00, -1.62, -2.62); force (0.02, 0.00, -0.01)
C2: at (-0.77, -0.72, -1.99); force (0.00, 0.00, 0.00)
C3: at (-0.45, 0.75, -2.04); force (-0.02, 0.01, -0.01)
Si4: at (-2.27, -1.33, -1.07); force (-0.01, 0.02, -0.03)
O5: at (-2.22, -0.95, 0.53); force (0.02, -0.01, 0.03)
C6: at (-1.14, -1.37, 1.35); force (-0.05, 0.01, 0.02)
C7: at (-0.07, -0.32, 1.41); force (0.08, 0.03, -0.02)
C8: at (1.23, -0.58, 0.99); force (-0.02, -0.02, 0.00)
C9: at (2.20, 0.42, 1.01); force (-0.06, -0.03, 0.02)
C10: at (1.86, 1.69, 1.46); force (0.00, 0.25, 0.06)
C11: at (2.85, 2.73, 1.47); force (-0.01, -0.03, 0.00)
N12: at (3.65, 3.57, 1.49); force (0.01, 0.01, 0.00)
C13: at (0.55, 1.97, 1.88); force (-0.89, 3.48, 1.21)
C14: at (-0.40, 0.97, 1.85); force (-0.13, 0.18, 0.09)
H15: at (0.87, -1.33, -3.19); force (-0.01, 0.00, 0.00)
H16: at (-0.23, -2.68, -2.59); force (0.00, -0.01, 0.00)
H17: at (-1.27, 1.31, -2.50); force (0.01, -0.01, 0.01)
H18: at (0.45, 0.94, -2.62); force (-0.01, 0.00, 0.00)
H19: at (-0.31, 1.15, -1.04); force (0.01, 0.01, 0.00)
H20: at (-2.31, -2.80, -1.24); force (0.00, -0.01, 0.00)
H21: at (-3.51, -0.70, -1.56); force (0.01, -0.01, 0.00)
H22: at (-0.71, -2.31, 0.99); force (0.01, 0.00, -0.01)
H23: at (-1.55, -1.55, 2.35); force (0.01, 0.00, 0.00)
H24: at (1.48, -1.57, 0.62); force (0.01, -0.01, 0.00)
H25: at (3.20, 0.21, 0.68); force (0.01, 0.01, 0.00)
H26: at (0.25, 3.16, 2.29); force (1.00, -3.88, -1.34)
H27: at (-1.41, 1.18, 2.17); force (0.01, -0.01, -0.01)